## Proton affinities (computed, gas phase, 298.15 K, ±0.4 kcal/mol)

### CC(=O)OC(C)=NO

ion formed: atom, proton affinity (kcal/mol)
- CC(=O)OC(C)=[NH+]O: N, 211.1
- CC(=[OH+])OC(C)=NO: O, 197.1

### CC(C#N)=NO

- CC(C#[NH+])=NO: N, 186.4
- CC(C#N)=[NH+]O: N, 186.2
- CC(C#N)=N[OH2+]: O, 164.5

### CC(C)(C)CC=NO

- CC(C)(C)CC=[NH+]O: N, 206.6
- CC(C)(C)CC=N[OH2+]: O, 184.4

### CC(C)=NO

- CC(C)=[NH+]O: N, 209.4

### CC(C)C(CCO)=NO

- CC(C)C(CCO)=[NH+]O: N, 221.2
- CC(C)C(CCO)=N[OH2+]: O, 204.5

### CC(CCO)=NO

- CC(CCO)=[NH+]O: N, 217.5
- CC(CCO)=N[OH2+]: O, 201.3

### CC(CCl)=NO

- CC(CCl)=[NH+]O: N, 205.4
- CC(CCl)=N[OH2+]: O, 181.3

### CC(CN)=NO

- CC(C[NH3+])=NO: N, 220.6
- CC(CN)=[NH+]O: N, 218.6